# Bond lengths and angles (computed, gas phase, atoms numbered as in the SMILES, hydrogens last)

## CN(C)CNC(=O)OCCl

bond: length (Å)
C1-N2: 1.456
N2-C3: 1.453
N2-C4: 1.450
C4-N5: 1.440
N5-C6: 1.350
C6=O7: 1.204
C6-O8: 1.373
O8-C9: 1.395
C9-Cl10: 1.784
C1-H11: 1.087
C1-H12: 1.099
C1-H13: 1.088
C3-H14: 1.089
C3-H15: 1.088
C3-H16: 1.100
C4-H17: 1.089
C4-H18: 1.097
N5-H19: 1.005
C9-H20: 1.081
C9-H21: 1.083

angle: value (degrees)
C1-N2-C3: 110.3
C1-N2-C4: 111.2
C3-N2-C4: 109.8
N2-C4-N5: 111.4
C4-N5-C6: 122.0
N5-C6-O7: 127.2
N5-C6-O8: 109.0
O7-C6-O8: 123.8
C6-O8-C9: 114.6
O8-C9-Cl10: 111.1

## CSc1cnc(CN)c(CCO)c1F

bond: length (Å)
C1-S2: 1.807
S2-C3: 1.758
C3:C4: 1.394
C4:N5: 1.330
N5:C6: 1.339
C6-C7: 1.503
C7-N8: 1.471
C6:C9: 1.401
C9-C10: 1.505
C10-C11: 1.533
C11-O12: 1.407
C9:C13: 1.390
C13-F14: 1.338
C13:C3: 1.388
C1-H15: 1.087
C1-H16: 1.085
C1-H17: 1.087
C4-H18: 1.082
C7-H19: 1.091
C7-H20: 1.087
N8-H21: 1.012
N8-H22: 1.013
C10-H23: 1.089
C10-H24: 1.089
C11-H25: 1.089
C11-H26: 1.095
O12-H27: 0.973

angle: value (degrees)
C1-S2-C3: 101.0
S2-C3-C4: 120.5
S2-C3-C13: 123.7
C4-C3-C13: 115.7
C3-C4-N5: 123.8
C4-N5-C6: 118.6
N5-C6-C7: 113.7
N5-C6-C9: 123.5
C7-C6-C9: 122.7
C6-C7-N8: 107.3
C6-C9-C10: 125.1
C6-C9-C13: 115.4
C10-C9-C13: 119.5
C9-C10-C11: 113.7

## CC(C)(C)[C@H]1[C@H](C(=O)O)CC[C@]1(N)F

bond: length (Å)
C1-C2: 1.532
C2-C3: 1.533
C2-C4: 1.530
C2-C5: 1.544
C5-C6: 1.542
C6-C7: 1.504
C7=O8: 1.204
C7-O9: 1.351
C6-C10: 1.558
C10-C11: 1.523
C11-C12: 1.519
C12-N13: 1.421
C12-F14: 1.411
C12-C5: 1.538
C1-H15: 1.091
C1-H16: 1.087
C1-H17: 1.090
C3-H18: 1.090
C3-H19: 1.091
C3-H20: 1.092
C4-H21: 1.091
C4-H22: 1.090
C4-H23: 1.090
C5-H24: 1.093
C6-H25: 1.086
O9-H26: 0.966
C10-H27: 1.087
C10-H28: 1.089
C11-H29: 1.089
C11-H30: 1.089
N13-H31: 1.011
N13-H32: 1.009

angle: value (degrees)
C1-C2-C3: 107.4
C1-C2-C4: 109.4
C1-C2-C5: 114.9
C3-C2-C4: 107.9
C3-C2-C5: 107.2
C4-C2-C5: 109.8
C2-C5-C6: 115.3
C2-C5-C12: 120.7
C6-C5-C12: 104.3
C5-C6-C7: 112.0
C5-C6-C10: 106.2
C7-C6-C10: 108.7
C6-C7-O8: 126.1
C6-C7-O9: 111.7

## CC(C)(C)[C@H]1[C@@H](C(=O)O)CC[C@@]1(N)F

bond: length (Å)
C1-C2: 1.530
C2-C3: 1.535
C2-C4: 1.532
C2-C5: 1.549
C5-C6: 1.554
C6-C7: 1.517
C7=O8: 1.205
C7-O9: 1.348
C6-C10: 1.534
C10-C11: 1.540
C11-C12: 1.532
C12-N13: 1.416
C12-F14: 1.427
C12-C5: 1.534
C1-H15: 1.092
C1-H16: 1.086
C1-H17: 1.089
C3-H18: 1.091
C3-H19: 1.088
C3-H20: 1.091
C4-H21: 1.091
C4-H22: 1.087
C4-H23: 1.093
C5-H24: 1.096
C6-H25: 1.089
O9-H26: 0.966
C10-H27: 1.085
C10-H28: 1.090
C11-H29: 1.088
C11-H30: 1.088
N13-H31: 1.010
N13-H32: 1.012

angle: value (degrees)
C1-C2-C3: 108.5
C1-C2-C4: 109.0
C1-C2-C5: 114.9
C3-C2-C4: 106.7
C3-C2-C5: 108.6
C4-C2-C5: 108.9
C2-C5-C6: 121.1
C2-C5-C12: 120.9
C6-C5-C12: 100.9
C5-C6-C7: 115.4
C5-C6-C10: 100.8
C7-C6-C10: 113.9
C6-C7-O8: 124.8
C6-C7-O9: 113.6

## Cl[C@H]1CC[C@H](Br)C[C@]2(Cl)CCC[C@@H]12

bond: length (Å)
Cl1-C2: 1.802
C2-C3: 1.525
C3-C4: 1.525
C4-C5: 1.521
C5-Br6: 1.971
C5-C7: 1.525
C7-C8: 1.521
C8-Cl9: 1.812
C8-C10: 1.529
C10-C11: 1.537
C11-C12: 1.546
C12-C13: 1.530
C13-C2: 1.522
C13-C8: 1.537
C2-H14: 1.089
C3-H15: 1.089
C3-H16: 1.094
C4-H17: 1.088
C4-H18: 1.091
C5-H19: 1.085
C7-H20: 1.091
C7-H21: 1.092
C10-H22: 1.087
C10-H23: 1.093
C11-H24: 1.087
C11-H25: 1.088
C12-H26: 1.089
C12-H27: 1.088
C13-H28: 1.099

angle: value (degrees)
Cl1-C2-C3: 109.4
Cl1-C2-C13: 113.3
C3-C2-C13: 114.9
C2-C3-C4: 114.3
C3-C4-C5: 115.9
C4-C5-Br6: 109.5
C4-C5-C7: 117.6
Br6-C5-C7: 106.4
C5-C7-C8: 116.8
C7-C8-Cl9: 110.0
C7-C8-C10: 112.1
C7-C8-C13: 115.0
Cl9-C8-C10: 106.7
Cl9-C8-C13: 112.0

## Cl[C@H]1CC[C@H](Br)C[C@@]2(Cl)CCC[C@@H]12

bond: length (Å)
Cl1-C2: 1.807
C2-C3: 1.523
C3-C4: 1.531
C4-C5: 1.521
C5-Br6: 1.963
C5-C7: 1.522
C7-C8: 1.528
C8-Cl9: 1.826
C8-C10: 1.525
C10-C11: 1.534
C11-C12: 1.547
C12-C13: 1.541
C13-C2: 1.530
C13-C8: 1.539
C2-H14: 1.089
C3-H15: 1.093
C3-H16: 1.090
C4-H17: 1.089
C4-H18: 1.091
C5-H19: 1.084
C7-H20: 1.092
C7-H21: 1.089
C10-H22: 1.088
C10-H23: 1.089
C11-H24: 1.088
C11-H25: 1.087
C12-H26: 1.089
C12-H27: 1.088
C13-H28: 1.092

angle: value (degrees)
Cl1-C2-C3: 110.7
Cl1-C2-C13: 113.8
C3-C2-C13: 114.8
C2-C3-C4: 117.8
C3-C4-C5: 115.2
C4-C5-Br6: 107.7
C4-C5-C7: 115.2
Br6-C5-C7: 109.1
C5-C7-C8: 113.8
C7-C8-Cl9: 104.9
C7-C8-C10: 115.4
C7-C8-C13: 119.6
Cl9-C8-C10: 106.4
Cl9-C8-C13: 104.8